**Bond dissociation enthalpy by substituent (computed, isolated molecules, 298.15 K, from a machine-learned potential, ±2 kJ/mol)**

substituent: molecule, product, bond dissociation enthalpy (kJ/mol)
methoxycarbonyl: COC(=O)CNS(=O)(=O)CS(C)(=O)=O, COC(=O)C[NH] + CS(=O)(=O)C[S](=O)=O, 321.8
carbamoyl: CS(=O)(=O)CS(=O)(=O)NCC(N)=O, CS(=O)(=O)C[S](=O)=O + [NH]CC(N)=O, 325.4
methylsulfonyl: CS(=O)(=O)CNS(=O)(=O)CS(C)(=O)=O, CS(=O)(=O)C[NH] + CS(=O)(=O)C[S](=O)=O, 326.3
trifluoromethyl: CS(=O)(=O)CS(=O)(=O)NCC(F)(F)F, CS(=O)(=O)C[S](=O)=O + [NH]CC(F)(F)F, 326.7
nitro: CS(=O)(=O)CS(=O)(=O)NC[N+](=O)[O-], CS(=O)(=O)C[S](=O)=O + [NH]C[N+](=O)[O-], 326.8
ethynyl: C#CCNS(=O)(=O)CS(C)(=O)=O, C#CC[NH] + CS(=O)(=O)C[S](=O)=O, 327.4
carboxy: CS(=O)(=O)CS(=O)(=O)NCC(=O)O, CS(=O)(=O)C[S](=O)=O + [NH]CC(=O)O, 328.1
acetyl: CC(=O)CNS(=O)(=O)CS(C)(=O)=O, CC(=O)C[NH] + CS(=O)(=O)C[S](=O)=O, 329.7
hydroxymethyl: CS(=O)(=O)CS(=O)(=O)NCCO, CS(=O)(=O)C[S](=O)=O + [NH]CCO, 330.1
aminomethyl: CS(=O)(=O)CS(=O)(=O)NCCN, CS(=O)(=O)C[S](=O)=O + [NH]CCN, 330.3
methylthio: CSCNS(=O)(=O)CS(C)(=O)=O, CSC[NH] + CS(=O)(=O)C[S](=O)=O, 330.3
cyano: CS(=O)(=O)CS(=O)(=O)NCC#N, CS(=O)(=O)C[S](=O)=O + N#CC[NH], 330.7
formyl: CS(=O)(=O)CS(=O)(=O)NCC=O, CS(=O)(=O)C[S](=O)=O + [NH]CC=O, 331.5
chloro: CS(=O)(=O)CS(=O)(=O)NCCl, CS(=O)(=O)C[S](=O)=O + [NH]CCl, 333.6
fluoro: CS(=O)(=O)CS(=O)(=O)NCF, CS(=O)(=O)C[S](=O)=O + [NH]CF, 333.8
mercapto: CS(=O)(=O)CS(=O)(=O)NCS, CS(=O)(=O)C[S](=O)=O + [NH]CS, 333.8
vinyl: C=CCNS(=O)(=O)CS(C)(=O)=O, C=CC[NH] + CS(=O)(=O)C[S](=O)=O, 334.0
bromo: CS(=O)(=O)CS(=O)(=O)NCBr, CS(=O)(=O)C[S](=O)=O + [NH]CBr, 334.3
H: CNS(=O)(=O)CS(C)(=O)=O, C[NH] + CS(=O)(=O)C[S](=O)=O, 334.7
methyl: CCNS(=O)(=O)CS(C)(=O)=O, CC[NH] + CS(=O)(=O)C[S](=O)=O, 335.6
ethyl: CCCNS(=O)(=O)CS(C)(=O)=O, CCC[NH] + CS(=O)(=O)C[S](=O)=O, 335.7
isopropyl: CC(C)CNS(=O)(=O)CS(C)(=O)=O, CC(C)C[NH] + CS(=O)(=O)C[S](=O)=O, 336.1
tert-butyl: CC(C)(C)CNS(=O)(=O)CS(C)(=O)=O, CC(C)(C)C[NH] + CS(=O)(=O)C[S](=O)=O, 336.2
hydroxy: CS(=O)(=O)CS(=O)(=O)NCO, CS(=O)(=O)C[S](=O)=O + [NH]CO, 336.2
amino: CS(=O)(=O)CS(=O)(=O)NCN, CS(=O)(=O)C[S](=O)=O + [NH]CN, 339.0
benzyl: CS(=O)(=O)CS(=O)(=O)NCCc1ccccc1, CS(=O)(=O)C[S](=O)=O + [NH]CCc1ccccc1, 339.3
cyclopropyl: CS(=O)(=O)CS(=O)(=O)NCC1CC1, CS(=O)(=O)C[S](=O)=O + [NH]CC1CC1, 340.0
methoxy: COCNS(=O)(=O)CS(C)(=O)=O, COC[NH] + CS(=O)(=O)C[S](=O)=O, 340.1
acetamido: CC(=O)NCNS(=O)(=O)CS(C)(=O)=O, CC(=O)NC[NH] + CS(=O)(=O)C[S](=O)=O, 342.9
phenyl: CS(=O)(=O)CS(=O)(=O)NCc1ccccc1, CS(=O)(=O)C[S](=O)=O + [NH]Cc1ccccc1, 345.1
dimethylamino: CN(C)CNS(=O)(=O)CS(C)(=O)=O, CN(C)C[NH] + CS(=O)(=O)C[S](=O)=O, 346.7
acetoxy: CC(=O)OCNS(=O)(=O)CS(C)(=O)=O, CC(=O)OC[NH] + CS(=O)(=O)C[S](=O)=O, 349.9

tert-butyl: CC(C)(C)c1ccc(N)cc1, CC(C)(C)c1c[c]c(N)cc1 + [H], 472.2
methoxy: COc1ccc(N)cc1, COc1c[c]c(N)cc1 + [H], 472.6
methyl: Cc1ccc(N)cc1, Cc1c[c]c(N)cc1 + [H], 472.7
ethyl: CCc1ccc(N)cc1, CCc1c[c]c(N)cc1 + [H], 472.7
aminomethyl: NCc1ccc(N)cc1, NCc1c[c]c(N)cc1 + [H], 472.7
allyl: C=CCc1ccc(N)cc1, C=CCc1c[c]c(N)cc1 + [H], 472.9
isopropenyl: C=C(C)c1ccc(N)cc1, C=C(C)c1c[c]c(N)cc1 + [H], 473.2
methylperoxy: COOc1ccc(N)cc1, COOc1c[c]c(N)cc1 + [H], 473.3
hydroperoxy: Nc1ccc(OO)cc1, Nc1[c]cc(OO)cc1 + [H], 473.4
mercapto: Nc1ccc(S)cc1, Nc1[c]cc(S)cc1 + [H], 473.4
propargyl: C#CCc1ccc(N)cc1, C#CCc1c[c]c(N)cc1 + [H], 473.6
methylsulfinyl: CS(=O)c1ccc(N)cc1, CS(=O)c1c[c]c(N)cc1 + [H], 473.6
acetyl: CC(=O)c1ccc(N)cc1, CC(=O)c1c[c]c(N)cc1 + [H], 473.6
propynyl: CC#Cc1ccc(N)cc1, CC#Cc1c[c]c(N)cc1 + [H], 473.7
chloromethyl: Nc1ccc(CCl)cc1, Nc1[c]cc(CCl)cc1 + [H], 474.4
methylsulfonyl: CS(=O)(=O)c1ccc(N)cc1, CS(=O)(=O)c1c[c]c(N)cc1 + [H], 475.9
trifluoromethyl: Nc1ccc(C(F)(F)F)cc1, Nc1[c]cc(C(F)(F)F)cc1 + [H], 476.2
nitro: Nc1ccc([N+](=O)[O-])cc1, Nc1[c]cc([N+](=O)[O-])cc1 + [H], 477.0